# Calculated electron affinities of radicals (isolated molecules, 298.15 K, from a machine-learned potential, ±0.6 kcal/mol)

radical                                 anion                                    electron affinity (kcal/mol)
[C]#Cc1cc(C(N)=O)cc(C(=O)O)c1           [C-]#Cc1cc(C(N)=O)cc(C(=O)O)c1           83.7
C#Cc1cc(C([NH])=O)cc(C(=O)O)c1          C#Cc1cc(C([NH-])=O)cc(C(=O)O)c1          78.6
C#Cc1cc(C(N)=O)cc(C([O])=O)c1           C#Cc1cc(C(N)=O)cc(C(=O)[O-])c1           93.1
[CH2]C(=O)ON1CCOC(SC)C1                 [CH2-]C(=O)ON1CCOC(SC)C1                 46.1
[CH2]S(=O)(=O)C(CC1CC1)C(=O)NCC(F)(F)F  [CH2-]S(=O)(=O)C(CC1CC1)C(=O)NCC(F)(F)F  66.1
CS(=O)(=O)[C](CC1CC1)C(=O)NCC(F)(F)F    CS(=O)(=O)[C-](CC1CC1)C(=O)NCC(F)(F)F    70.6
CS(=O)(=O)C(CC1CC1)C(=O)[N]CC(F)(F)F    CS(=O)(=O)C(CC1CC1)C(=O)[N-]CC(F)(F)F    88.3
C=CC([N]C=CCC)C1CCC1                    C=CC([N-]C=CCC)C1CCC1                    29.9
[CH2]C(=O)CC1CN=NN1                     [CH2-]C(=O)CC1CN=NN1                     57.5
CC(=O)[CH]C1CN=NN1                      CC(=O)[CH-]C1CN=NN1                      55.9
CC(=O)CC1CN=N[N]1                       CC(=O)CC1CN=N[N-]1                       54.3